## Bond dissociation enthalpy by substituent, computed (gas phase, 298.15 K, ±2 kJ/mol)

{"substituent": "dimethylamino", "molecule": "CC(CN(C)C)CC(F)(F)F", "product": "C[C](CN(C)C)CC(F)(F)F + [H]", "bond_dissociation_enthalpy_kj_per_mol": 402.4}
{"substituent": "isopropyl", "molecule": "CC(C)CC(C)CC(F)(F)F", "product": "C[C](CC(C)C)CC(F)(F)F + [H]", "bond_dissociation_enthalpy_kj_per_mol": 400.3}
{"substituent": "methoxycarbonyl", "molecule": "COC(=O)CC(C)CC(F)(F)F", "product": "COC(=O)C[C](C)CC(F)(F)F + [H]", "bond_dissociation_enthalpy_kj_per_mol": 406.6}
{"substituent": "mercapto", "molecule": "CC(CS)CC(F)(F)F", "product": "C[C](CS)CC(F)(F)F + [H]", "bond_dissociation_enthalpy_kj_per_mol": 403.2}
{"substituent": "H", "molecule": "CC(C)CC(F)(F)F", "product": "C[C](C)CC(F)(F)F + [H]", "bond_dissociation_enthalpy_kj_per_mol": 402.2}
{"substituent": "fluoro", "molecule": "CC(CF)CC(F)(F)F", "product": "C[C](CF)CC(F)(F)F + [H]", "bond_dissociation_enthalpy_kj_per_mol": 407.8}
{"substituent": "acetoxy", "molecule": "CC(=O)OCC(C)CC(F)(F)F", "product": "C[C](COC(C)=O)CC(F)(F)F + [H]", "bond_dissociation_enthalpy_kj_per_mol": 403.0}
{"substituent": "chloro", "molecule": "CC(CCl)CC(F)(F)F", "product": "C[C](CCl)CC(F)(F)F + [H]", "bond_dissociation_enthalpy_kj_per_mol": 403.1}
{"substituent": "nitro", "molecule": "CC(C[N+](=O)[O-])CC(F)(F)F", "product": "C[C](C[N+](=O)[O-])CC(F)(F)F + [H]", "bond_dissociation_enthalpy_kj_per_mol": 402.3}
{"substituent": "bromo", "molecule": "CC(CBr)CC(F)(F)F", "product": "C[C](CBr)CC(F)(F)F + [H]", "bond_dissociation_enthalpy_kj_per_mol": 393.9}
{"substituent": "vinyl", "molecule": "C=CCC(C)CC(F)(F)F", "product": "C=CC[C](C)CC(F)(F)F + [H]", "bond_dissociation_enthalpy_kj_per_mol": 405.1}
{"substituent": "methylsulfonyl", "molecule": "CC(CC(F)(F)F)CS(C)(=O)=O", "product": "C[C](CC(F)(F)F)CS(C)(=O)=O + [H]", "bond_dissociation_enthalpy_kj_per_mol": 392.9}
{"substituent": "tert-butyl", "molecule": "CC(CC(C)(C)C)CC(F)(F)F", "product": "C[C](CC(C)(C)C)CC(F)(F)F + [H]", "bond_dissociation_enthalpy_kj_per_mol": 396.5}
{"substituent": "methylthio", "molecule": "CSCC(C)CC(F)(F)F", "product": "CSC[C](C)CC(F)(F)F + [H]", "bond_dissociation_enthalpy_kj_per_mol": 396.2}
{"substituent": "formyl", "molecule": "CC(CC=O)CC(F)(F)F", "product": "C[C](CC=O)CC(F)(F)F + [H]", "bond_dissociation_enthalpy_kj_per_mol": 403.8}
{"substituent": "benzyl", "molecule": "CC(CCc1ccccc1)CC(F)(F)F", "product": "C[C](CCc1ccccc1)CC(F)(F)F + [H]", "bond_dissociation_enthalpy_kj_per_mol": 401.3}
{"substituent": "cyclopropyl", "molecule": "CC(CC1CC1)CC(F)(F)F", "product": "C[C](CC1CC1)CC(F)(F)F + [H]", "bond_dissociation_enthalpy_kj_per_mol": 403.1}
{"substituent": "trifluoromethyl", "molecule": "CC(CC(F)(F)F)CC(F)(F)F", "product": "C[C](CC(F)(F)F)CC(F)(F)F + [H]", "bond_dissociation_enthalpy_kj_per_mol": 403.7}
{"substituent": "hydroxy", "molecule": "CC(CO)CC(F)(F)F", "product": "C[C](CO)CC(F)(F)F + [H]", "bond_dissociation_enthalpy_kj_per_mol": 405.8}
{"substituent": "methoxy", "molecule": "COCC(C)CC(F)(F)F", "product": "COC[C](C)CC(F)(F)F + [H]", "bond_dissociation_enthalpy_kj_per_mol": 408.3}
{"substituent": "carbamoyl", "molecule": "CC(CC(N)=O)CC(F)(F)F", "product": "C[C](CC(N)=O)CC(F)(F)F + [H]", "bond_dissociation_enthalpy_kj_per_mol": 405.1}
{"substituent": "ethyl", "molecule": "CCCC(C)CC(F)(F)F", "product": "CCC[C](C)CC(F)(F)F + [H]", "bond_dissociation_enthalpy_kj_per_mol": 401.9}
{"substituent": "carboxy", "molecule": "CC(CC(=O)O)CC(F)(F)F", "product": "C[C](CC(=O)O)CC(F)(F)F + [H]", "bond_dissociation_enthalpy_kj_per_mol": 406.7}
{"substituent": "acetamido", "molecule": "CC(=O)NCC(C)CC(F)(F)F", "product": "C[C](CNC(C)=O)CC(F)(F)F + [H]", "bond_dissociation_enthalpy_kj_per_mol": 408.5}
{"substituent": "ethynyl", "molecule": "C#CCC(C)CC(F)(F)F", "product": "C#CC[C](C)CC(F)(F)F + [H]", "bond_dissociation_enthalpy_kj_per_mol": 407.5}
{"substituent": "hydroxymethyl", "molecule": "CC(CCO)CC(F)(F)F", "product": "C[C](CCO)CC(F)(F)F + [H]", "bond_dissociation_enthalpy_kj_per_mol": 400.9}
{"substituent": "aminomethyl", "molecule": "CC(CCN)CC(F)(F)F", "product": "C[C](CCN)CC(F)(F)F + [H]", "bond_dissociation_enthalpy_kj_per_mol": 401.6}
{"substituent": "phenyl", "molecule": "CC(Cc1ccccc1)CC(F)(F)F", "product": "C[C](Cc1ccccc1)CC(F)(F)F + [H]", "bond_dissociation_enthalpy_kj_per_mol": 402.8}
{"substituent": "cyano", "molecule": "CC(CC#N)CC(F)(F)F", "product": "C[C](CC#N)CC(F)(F)F + [H]", "bond_dissociation_enthalpy_kj_per_mol": 409.2}
{"substituent": "acetyl", "molecule": "CC(=O)CC(C)CC(F)(F)F", "product": "C[C](CC(C)=O)CC(F)(F)F + [H]", "bond_dissociation_enthalpy_kj_per_mol": 403.7}
{"substituent": "methyl", "molecule": "CCC(C)CC(F)(F)F", "product": "CC[C](C)CC(F)(F)F + [H]", "bond_dissociation_enthalpy_kj_per_mol": 402.3}
{"substituent": "amino", "molecule": "CC(CN)CC(F)(F)F", "product": "C[C](CN)CC(F)(F)F + [H]", "bond_dissociation_enthalpy_kj_per_mol": 405.6}

{"substituent": "dimethylamino", "molecule": "CN(C)C(C)(C)CN", "product": "C[C](CN)N(C)C + [CH3]", "bond_dissociation_enthalpy_kj_per_mol": 339.8}
{"substituent": "carbamoyl", "molecule": "CC(C)(CN)C(N)=O", "product": "[CH3] + C[C](CN)C(N)=O", "bond_dissociation_enthalpy_kj_per_mol": 344.0}
{"substituent": "amino", "molecule": "CC(C)(N)CN", "product": "[CH3] + C[C](N)CN", "bond_dissociation_enthalpy_kj_per_mol": 340.3}
{"substituent": "acetyl", "molecule": "CC(=O)C(C)(C)CN", "product": "C[C](CN)C(C)=O + [CH3]", "bond_dissociation_enthalpy_kj_per_mol": 334.7}
{"substituent": "nitro", "molecule": "CC(C)(CN)[N+](=O)[O-]", "product": "[CH3] + C[C](CN)[N+](=O)[O-]", "bond_dissociation_enthalpy_kj_per_mol": 361.8}
{"substituent": "formyl", "molecule": "CC(C)(C=O)CN", "product": "[CH3] + C[C](C=O)CN", "bond_dissociation_enthalpy_kj_per_mol": 330.3}
{"substituent": "methoxycarbonyl", "molecule": "COC(=O)C(C)(C)CN", "product": "COC(=O)[C](C)CN + [CH3]", "bond_dissociation_enthalpy_kj_per_mol": 344.6}
{"substituent": "methoxy", "molecule": "COC(C)(C)CN", "product": "CO[C](C)CN + [CH3]", "bond_dissociation_enthalpy_kj_per_mol": 359.7}
{"substituent": "cyano", "molecule": "CC(C)(C#N)CN", "product": "[CH3] + C[C](C#N)CN", "bond_dissociation_enthalpy_kj_per_mol": 338.4}
{"substituent": "mercapto", "molecule": "CC(C)(S)CN", "product": "[CH3] + C[C](S)CN", "bond_dissociation_enthalpy_kj_per_mol": 346.1}
{"substituent": "fluoro", "molecule": "CC(C)(F)CN", "product": "[CH3] + C[C](F)CN", "bond_dissociation_enthalpy_kj_per_mol": 383.5}
{"substituent": "cyclopropyl", "molecule": "CC(C)(CN)C1CC1", "product": "[CH3] + C[C](CN)C1CC1", "bond_dissociation_enthalpy_kj_per_mol": 357.7}
{"substituent": "vinyl", "molecule": "C=CC(C)(C)CN", "product": "C=C[C](C)CN + [CH3]", "bond_dissociation_enthalpy_kj_per_mol": 313.0}
{"substituent": "methylthio", "molecule": "CSC(C)(C)CN", "product": "CS[C](C)CN + [CH3]", "bond_dissociation_enthalpy_kj_per_mol": 349.5}
{"substituent": "bromo", "molecule": "CC(C)(Br)CN", "product": "[CH3] + C[C](Br)CN", "bond_dissociation_enthalpy_kj_per_mol": 373.3}
{"substituent": "acetoxy", "molecule": "CC(=O)OC(C)(C)CN", "product": "C[C](CN)OC(C)=O + [CH3]", "bond_dissociation_enthalpy_kj_per_mol": 374.4}
{"substituent": "isopropyl", "molecule": "CC(C)C(C)(C)CN", "product": "C[C](CN)C(C)C + [CH3]", "bond_dissociation_enthalpy_kj_per_mol": 359.0}
{"substituent": "methylsulfonyl", "molecule": "CC(C)(CN)S(C)(=O)=O", "product": "[CH3] + C[C](CN)S(C)(=O)=O", "bond_dissociation_enthalpy_kj_per_mol": 366.1}
{"substituent": "phenyl", "molecule": "CC(C)(CN)c1ccccc1", "product": "[CH3] + C[C](CN)c1ccccc1", "bond_dissociation_enthalpy_kj_per_mol": 323.0}
{"substituent": "ethynyl", "molecule": "C#CC(C)(C)CN", "product": "C#C[C](C)CN + [CH3]", "bond_dissociation_enthalpy_kj_per_mol": 325.0}
{"substituent": "acetamido", "molecule": "CC(=O)NC(C)(C)CN", "product": "C[C](CN)NC(C)=O + [CH3]", "bond_dissociation_enthalpy_kj_per_mol": 349.9}
{"substituent": "chloro", "molecule": "CC(C)(Cl)CN", "product": "[CH3] + C[C](Cl)CN", "bond_dissociation_enthalpy_kj_per_mol": 370.5}
{"substituent": "carboxy", "molecule": "CC(C)(CN)C(=O)O", "product": "[CH3] + C[C](CN)C(=O)O", "bond_dissociation_enthalpy_kj_per_mol": 344.7}
{"substituent": "hydroxy", "molecule": "CC(C)(O)CN", "product": "[CH3] + C[C](O)CN", "bond_dissociation_enthalpy_kj_per_mol": 354.5}
{"substituent": "methyl", "molecule": "CC(C)(C)CN", "product": "[CH3] + C[C](C)CN", "bond_dissociation_enthalpy_kj_per_mol": 366.7}
{"substituent": "tert-butyl", "molecule": "CC(C)(C)C(C)(C)CN", "product": "C[C](CN)C(C)(C)C + [CH3]", "bond_dissociation_enthalpy_kj_per_mol": 353.7}
{"substituent": "hydroxymethyl", "molecule": "CC(C)(CN)CO", "product": "[CH3] + C[C](CN)CO", "bond_dissociation_enthalpy_kj_per_mol": 374.3}
{"substituent": "ethyl", "molecule": "CCC(C)(C)CN", "product": "CC[C](C)CN + [CH3]", "bond_dissociation_enthalpy_kj_per_mol": 364.6}
{"substituent": "trifluoromethyl", "molecule": "CC(C)(CN)C(F)(F)F", "product": "[CH3] + C[C](CN)C(F)(F)F", "bond_dissociation_enthalpy_kj_per_mol": 374.0}
{"substituent": "H", "molecule": "CC(C)CN", "product": "[CH3] + C[CH]CN", "bond_dissociation_enthalpy_kj_per_mol": 371.3}
{"substituent": "benzyl", "molecule": "CC(C)(CN)Cc1ccccc1", "product": "[CH3] + C[C](CN)Cc1ccccc1", "bond_dissociation_enthalpy_kj_per_mol": 365.9}
{"substituent": "aminomethyl", "molecule": "CC(C)(CN)CN", "product": "[CH3] + C[C](CN)CN", "bond_dissociation_enthalpy_kj_per_mol": 369.6}

{"substituent": "formyl", "molecule": "O=CCCCCC(=O)O", "product": "[CH2]C=O + [CH2]CCC(=O)O", "bond_dissociation_enthalpy_kj_per_mol": 347.2}
{"substituent": "carbamoyl", "molecule": "NC(=O)CCCCC(=O)O", "product": "[CH2]C(N)=O + [CH2]CCC(=O)O", "bond_dissociation_enthalpy_kj_per_mol": 364.5}
{"substituent": "carboxy", "molecule": "O=C(O)CCCCC(=O)O", "product": "[CH2]C(=O)O + [CH2]CCC(=O)O", "bond_dissociation_enthalpy_kj_per_mol": 357.2}
{"substituent": "mercapto", "molecule": "O=C(O)CCCCS", "product": "[CH2]CCC(=O)O + [CH2]S", "bond_dissociation_enthalpy_kj_per_mol": 349.1}
{"substituent": "fluoro", "molecule": "O=C(O)CCCCF", "product": "[CH2]CCC(=O)O + [CH2]F", "bond_dissociation_enthalpy_kj_per_mol": 386.7}
{"substituent": "methylthio", "molecule": "CSCCCCC(=O)O", "product": "[CH2]SC + [CH2]CCC(=O)O", "bond_dissociation_enthalpy_kj_per_mol": 342.1}
{"substituent": "tert-butyl", "molecule": "CC(C)(C)CCCCC(=O)O", "product": "[CH2]C(C)(C)C + [CH2]CCC(=O)O", "bond_dissociation_enthalpy_kj_per_mol": 372.5}
{"substituent": "hydroxymethyl", "molecule": "O=C(O)CCCCCO", "product": "[CH2]CCC(=O)O + [CH2]CO", "bond_dissociation_enthalpy_kj_per_mol": 374.6}
{"substituent": "ethyl", "molecule": "CCCCCCC(=O)O", "product": "[CH2]CC + [CH2]CCC(=O)O", "bond_dissociation_enthalpy_kj_per_mol": 370.2}
{"substituent": "acetoxy", "molecule": "CC(=O)OCCCCC(=O)O", "product": "[CH2]OC(C)=O + [CH2]CCC(=O)O", "bond_dissociation_enthalpy_kj_per_mol": 375.4}
{"substituent": "nitro", "molecule": "O=C(O)CCCC[N+](=O)[O-]", "product": "[CH2]CCC(=O)O + [CH2][N+](=O)[O-]", "bond_dissociation_enthalpy_kj_per_mol": 382.4}
{"substituent": "cyclopropyl", "molecule": "O=C(O)CCCCC1CC1", "product": "[CH2]CCC(=O)O + [CH2]C1CC1", "bond_dissociation_enthalpy_kj_per_mol": 362.0}
{"substituent": "trifluoromethyl", "molecule": "O=C(O)CCCCC(F)(F)F", "product": "[CH2]CCC(=O)O + [CH2]C(F)(F)F", "bond_dissociation_enthalpy_kj_per_mol": 389.8}
{"substituent": "methylsulfonyl", "molecule": "CS(=O)(=O)CCCCC(=O)O", "product": "[CH2]S(C)(=O)=O + [CH2]CCC(=O)O", "bond_dissociation_enthalpy_kj_per_mol": 390.0}
{"substituent": "aminomethyl", "molecule": "NCCCCCC(=O)O", "product": "[CH2]CN + [CH2]CCC(=O)O", "bond_dissociation_enthalpy_kj_per_mol": 373.6}
{"substituent": "methoxycarbonyl", "molecule": "COC(=O)CCCCC(=O)O", "product": "[CH2]C(=O)OC + [CH2]CCC(=O)O", "bond_dissociation_enthalpy_kj_per_mol": 360.5}
{"substituent": "methyl", "molecule": "CCCCCC(=O)O", "product": "[CH2]C + [CH2]CCC(=O)O", "bond_dissociation_enthalpy_kj_per_mol": 370.7}
{"substituent": "vinyl", "molecule": "C=CCCCCC(=O)O", "product": "[CH2]C=C + [CH2]CCC(=O)O", "bond_dissociation_enthalpy_kj_per_mol": 312.9}
{"substituent": "cyano", "molecule": "N#CCCCCC(=O)O", "product": "[CH2]C#N + [CH2]CCC(=O)O", "bond_dissociation_enthalpy_kj_per_mol": 348.2}
{"substituent": "acetyl", "molecule": "CC(=O)CCCCC(=O)O", "product": "[CH2]C(C)=O + [CH2]CCC(=O)O", "bond_dissociation_enthalpy_kj_per_mol": 356.3}
{"substituent": "ethynyl", "molecule": "C#CCCCCC(=O)O", "product": "C#C[CH2] + [CH2]CCC(=O)O", "bond_dissociation_enthalpy_kj_per_mol": 330.5}
{"substituent": "acetamido", "molecule": "CC(=O)NCCCCC(=O)O", "product": "[CH2]NC(C)=O + [CH2]CCC(=O)O", "bond_dissociation_enthalpy_kj_per_mol": 352.8}
{"substituent": "phenyl", "molecule": "O=C(O)CCCCc1ccccc1", "product": "[CH2]CCC(=O)O + [CH2]c1ccccc1", "bond_dissociation_enthalpy_kj_per_mol": 324.4}
{"substituent": "hydroxy", "molecule": "O=C(O)CCCCO", "product": "[CH2]CCC(=O)O + [CH2]O", "bond_dissociation_enthalpy_kj_per_mol": 369.9}
{"substituent": "isopropyl", "molecule": "CC(C)CCCCC(=O)O", "product": "[CH2]C(C)C + [CH2]CCC(=O)O", "bond_dissociation_enthalpy_kj_per_mol": 372.2}
{"substituent": "dimethylamino", "molecule": "CN(C)CCCCC(=O)O", "product": "[CH2]N(C)C + [CH2]CCC(=O)O", "bond_dissociation_enthalpy_kj_per_mol": 341.7}
{"substituent": "chloro", "molecule": "O=C(O)CCCCCl", "product": "[CH2]CCC(=O)O + [CH2]Cl", "bond_dissociation_enthalpy_kj_per_mol": 372.8}
{"substituent": "methoxy", "molecule": "COCCCCC(=O)O", "product": "[CH2]OC + [CH2]CCC(=O)O", "bond_dissociation_enthalpy_kj_per_mol": 364.3}
{"substituent": "H", "molecule": "CCCCC(=O)O", "product": "[CH3] + [CH2]CCC(=O)O", "bond_dissociation_enthalpy_kj_per_mol": 375.1}
{"substituent": "bromo", "molecule": "O=C(O)CCCCBr", "product": "[CH2]CCC(=O)O + [CH2]Br", "bond_dissociation_enthalpy_kj_per_mol": 377.9}
{"substituent": "amino", "molecule": "NCCCCC(=O)O", "product": "[CH2]N + [CH2]CCC(=O)O", "bond_dissociation_enthalpy_kj_per_mol": 344.3}
{"substituent": "benzyl", "molecule": "O=C(O)CCCCCc1ccccc1", "product": "[CH2]CCC(=O)O + [CH2]Cc1ccccc1", "bond_dissociation_enthalpy_kj_per_mol": 377.0}